# Bonds broken and formed (calculated, isolated molecules, 298.15 K, bond dissociation enthalpies in kJ/mol, from a machine-learned potential, ±1.9 kJ/mol)

CCCN=CCCl + hydrogen bromide, Br -> bromoethane, CCBr + CN=CCCl
Broken: C-C in CCCN=CCCl 325.1, Br-H in hydrogen bromide, Br 364.7
Formed: C-Br in bromoethane, CCBr 296.5, C-H in CN=CCCl 371.1
ΔH = 689.8 - 667.6 = 22.2 kJ/mol

CN(C)CN=CCCO + water, O -> hydrogen peroxide, OO + CCC=NCN(C)C
Broken: O-C in CN(C)CN=CCCO 407.6, O-H in water, O 496.4
Formed: O-O in hydrogen peroxide, OO 209.5, C-H in CCC=NCN(C)C 425.9
ΔH = 904.0 - 635.4 = 268.6 kJ/mol

CN=CC#N + hydrogen bromide, Br -> CN=CBr + hydrogen cyanide, C#N
Broken: C-C in CN=CC#N 481.6, Br-H in hydrogen bromide, Br 364.7
Formed: C-Br in CN=CBr 302.1, C-H in hydrogen cyanide, C#N 528.3
ΔH = 846.3 - 830.4 = 15.9 kJ/mol